Relaxed molecules: calculated positions (nm); atoms in the order of the SMILES, hydrogens last

atom x y z
C1 -0.0191 -0.1790 -0.3294
C2 0.0556 -0.0757 -0.2583
C3 0.1186 0.0093 -0.1997
C4 0.1927 0.1097 -0.1308
C5 0.1937 0.1216 0.0027
C6 0.1166 0.0329 0.0953
O7 0.1770 0.0429 0.2230
C8 -0.0300 0.0746 0.1007
C9 -0.1131 -0.0141 0.1905
C10 -0.2616 0.0093 0.1901
O11 -0.0624 -0.0999 0.2602
H12 -0.0916 -0.1344 -0.3971
H13 0.0481 -0.2413 -0.3880
H14 -0.0725 -0.2431 -0.2595
H15 0.2499 0.1789 -0.1912
H16 0.2517 0.2000 0.0498
H17 0.1215 -0.0702 0.0588
H18 0.1306 -0.0208 0.2785
H19 -0.0734 0.0735 0.0003
H20 -0.0380 0.1773 0.1374
H21 -0.3012 -0.0072 0.0898
H22 -0.3101 -0.0574 0.2606
H23 -0.2828 0.1130 0.2163

Bonds of each atom but hydrogen, with their lengths:
C1: C2 0.1460, H12 0.1088, H13 0.1088, H14 0.1088
C2: C1 0.1460, C3 0.1209
C3: C2 0.1209, C4 0.1425
C4: C3 0.1425, C5 0.1340, H15 0.1082
C5: C4 0.1340, C6 0.1496, H16 0.1083
C6: C5 0.1496, O7 0.1416, C8 0.1525, H17 0.1095
O7: C6 0.1416, H18 0.0964
C8: C6 0.1525, C9 0.1511, H19 0.1094, H20 0.1094
C9: C8 0.1511, C10 0.1503, O11 0.1216
C10: C9 0.1503, H21 0.1091, H22 0.1085, H23 0.1090
O11: C9 0.1216

Double bonds: C4=C5, C9=O11
Triple bond: C2#C3

SMILES: CC#C/C=C\[C@@H](O)CC(C)=O

atom x y z
O1 -0.2918 0.1890 0.1359
C2 -0.2074 0.1174 0.0833
N3 -0.2390 0.0151 -0.0017
B4 -0.3752 -0.0168 -0.0413
O5 -0.3878 -0.1227 -0.1259
O6 -0.4810 0.0543 0.0025
N7 -0.0742 0.1386 0.1107
C8 0.0385 0.0708 0.0614
C9 0.0544 0.0454 -0.0751
C10 0.1679 -0.0202 -0.1205
C11 0.2676 -0.0574 -0.0311
C12 0.3882 -0.1303 -0.0823
F13 0.4335 -0.0768 -0.1963
F14 0.4889 -0.1289 0.0054
F15 0.3606 -0.2589 -0.1084
C16 0.2538 -0.0295 0.1043
C17 0.1391 0.0337 0.1504
H18 -0.1641 -0.0442 -0.0330
H19 -0.4796 -0.1393 -0.1477
H20 -0.4496 0.1234 0.0631
H21 -0.0612 0.2017 0.1880
H22 -0.0202 0.0794 -0.1454
H23 0.1800 -0.0396 -0.2261
H24 0.3316 -0.0577 0.1737
H25 0.1270 0.0539 0.2559

Bonds of each atom but hydrogen, with their lengths:
O1: C2 0.1225
C2: O1 0.1225, N3 0.1367, N7 0.1376
N3: C2 0.1367, B4 0.1454, H18 0.1005
B4: N3 0.1454, O5 0.1361, O6 0.1348
O5: B4 0.1361, H19 0.0958
O6: B4 0.1348, H20 0.0971
N7: C2 0.1376, C8 0.1405, H21 0.1006
C8: N7 0.1405, C9 0.1398, C17 0.1393
C9: C8 0.1398, C10 0.1387, H22 0.1080
C10: C9 0.1387, C11 0.1390, H23 0.1080
C11: C10 0.1390, C12 0.1499, C16 0.1389
C12: C11 0.1499, F13 0.1338, F14 0.1335, F15 0.1341
F13: C12 0.1338
F14: C12 0.1335
F15: C12 0.1341
C16: C11 0.1389, C17 0.1388, H24 0.1080
C17: C8 0.1393, C16 0.1388, H25 0.1081

Double bond: O1=C2
Aromatic bonds: C8:C9, C8:C17, C9:C10, C10:C11, C11:C16, C16:C17

SMILES: O=C(NB(O)O)Nc1ccc(C(F)(F)F)cc1